Computed molecules in contact (isolated molecules, best geometry found, against the relaxed molecules far apart, ±0.1 kcal/mol):

{"pair": "CC=C=CCF with thiophene (c1ccsc1)", "interaction_energy_kcal_per_mol": -3.3, "closest_contact": "H···C 2.79 Å"}
{"pair": "C#CCC#CC with acetaldehyde (CC=O)", "interaction_energy_kcal_per_mol": -4.9, "closest_contact": "H···O 2.38 Å"}
{"pair": "O=CCCCBr with formamide (NC=O)", "interaction_energy_kcal_per_mol": -8.1, "closest_contact": "O···H 2.05 Å"}
{"pair": "ammonium ([NH4+]) with fluorobenzene (Fc1ccccc1)", "interaction_energy_kcal_per_mol": -15.6, "closest_contact": "H···C 2.22 Å"}

22
CC=C=CCF and c1ccsc1, interaction energy -3.3 kcal/mol
C -3.9086 -0.9011 0.7069
C -3.1194 -0.0679 -0.2620
C -1.8186 -0.1157 -0.3837
C -0.5157 -0.1820 -0.4974
C 0.1542 -1.1391 -1.4266
F 0.8848 -0.4427 -2.3891
H -4.4602 -0.2646 1.3987
H -4.6360 -1.5176 0.1792
H -3.2543 -1.5515 1.2817
H -3.6655 0.6205 -0.8974
H 0.1208 0.4644 0.0961
H -0.5754 -1.7566 -1.9462
H 0.8646 -1.7700 -0.8930
C 3.0489 0.2342 -0.0064
C 2.6669 1.5879 -0.2148
C 2.1748 2.1698 0.9189
S 2.1689 1.0780 2.2369
C 2.8335 -0.1751 1.2789
H 3.4531 -0.4019 -0.7779
H 2.7404 2.0960 -1.1630
H 1.8105 3.1746 1.0469
H 3.0322 -1.1398 1.7133

19
C#CCC#CC and CC=O, interaction energy -4.9 kcal/mol
C -0.6377 0.2188 -2.9995
C -0.0193 0.9320 -2.2516
C 0.7411 1.8131 -1.3597
C 0.5724 1.4863 0.0596
C 0.4473 1.2530 1.2360
C 0.2962 0.9707 2.6599
H -1.1878 -0.4029 -3.6611
H 1.7979 1.7576 -1.6250
H 0.4294 2.8437 -1.5347
H -0.1194 1.8335 3.1768
H -0.3690 0.1221 2.8078
H 1.2610 0.7375 3.1063
C 0.0443 -2.2550 -0.2064
C -1.1090 -1.5300 0.4124
O -1.4224 -1.6257 1.5769
H 0.7219 -1.5295 -0.6553
H -0.3230 -2.8913 -1.0131
H 0.5616 -2.8536 0.5374
H -1.6855 -0.8803 -0.2666

19
O=CCCCBr and NC=O, interaction energy -8.1 kcal/mol
O -0.0371 1.6871 0.7101
C -0.2892 1.5488 -0.4676
C -1.3593 0.6478 -1.0032
C -2.0113 -0.2444 0.0442
C -1.0549 -1.3129 0.5285
Br -1.9404 -2.5009 1.7936
H 0.2722 2.1168 -1.2258
H -0.9041 0.0648 -1.8074
H -2.1035 1.2940 -1.4797
H -2.8932 -0.7189 -0.3846
H -2.3398 0.3571 0.8910
H -0.7031 -1.9464 -0.2793
H -0.2077 -0.8954 1.0594
N 2.6251 0.3848 0.8353
C 2.5691 -0.3913 -0.2632
O 1.6652 -0.3763 -1.0795
H 1.8775 1.0344 1.0302
H 3.4021 0.3134 1.4628
H 3.4325 -1.0627 -0.3649